Enthalpies of isomers of C10H9F3O2S2, calculated (gas phase, 298.15 K, ±0.7 kcal/mol)

isomer: relative enthalpy (kcal/mol)
O=C(O)CSSCc1ccc(C(F)(F)F)cc1: 0.0
CS(=O)(=O)C(=S)Cc1ccc(C(F)(F)F)cc1: 38.9
CS(=O)(=O)CC(=S)c1ccc(C(F)(F)F)cc1: 33.6